Reaction thermochemistry (calculated, gas phase, 298.15 K, ±4 kJ/mol)

| reaction | heat of reaction (kJ/mol) |
| --- | --- |
| CS(=O)(=O)CC(=O)Oc1ccccc1 + ClCl ⇌ CS(=O)(=O)CC(=O)Oc1ccc(Cl)cc1 + Cl | -120 |